Reaction enthalpies from bond strengths, calculated (isolated molecules, 298.15 K, bond dissociation enthalpies in kcal/mol, machine-learned potential, ±0.5 kcal/mol)

CC(=O)OC(=O)CC(=O)C(F)F + [H][H] -> O=CC(F)F + CC(=O)OC(C)=O; broken C-C in CC(=O)OC(=O)CC(=O)C(F)F 80.7, H-H in [H][H] 104.1; formed C-H in O=CC(F)F 91.7, C-H in CC(=O)OC(C)=O 97.7; ΔH 184.8 - 189.4 = -4.6 kcal/mol

CC(C)c1coc(F)n1 + ClCl -> Cl + CC(CCl)c1coc(F)n1; broken H-C in CC(C)c1coc(F)n1 102.1, Cl-Cl in ClCl 57.8; formed H-Cl in Cl 103.0, C-Cl in CC(CCl)c1coc(F)n1 85.5; ΔH 159.9 - 188.5 = -28.6 kcal/mol